# Bonds broken and formed (calculated, isolated molecules, 298.15 K, bond dissociation enthalpies in kcal/mol, from a machine-learned potential, ±0.5 kcal/mol)

NCc1nccs1 + chlorine (ClCl) -> hydrogen chloride (Cl) + NC(Cl)c1nccs1
Broken: H-C in NCc1nccs1 76.7, Cl-Cl in chlorine (ClCl) 57.8
Formed: H-Cl in hydrogen chloride (Cl) 103.0, C-Cl in NC(Cl)c1nccs1 64.4
ΔH = 134.5 - 167.4 = -32.9 kcal/mol